# Calculated deprotonation enthalpies (gas phase, 298.15 K, from a machine-learned potential, ±0.02 eV)

## Oc1nccc(F)n1

ion formed	atom	deprotonation enthalpy (eV)
[O-]c1nccc(F)n1	O	14.553

## Oc1nccc(S)n1

ion formed	atom	deprotonation enthalpy (eV)
Oc1nccc([S-])n1	S	14.268
[O-]c1nccc(S)n1	O	14.659